Acidities, calculated (gas phase, 298.15 K, ±2 kJ/mol)

OB(O)Sc1ccc[nH]1

ion formed: atom, deprotonation enthalpy (kJ/mol)
- [O-]B(O)Sc1ccc[nH]1: O, 1397
- OB(O)Sc1ccc[n-]1: N, 1443

OB(O)c1c[nH]nn1

- OB(O)c1c[n-]nn1: N, 1405
- [O-]B(O)c1c[nH]nn1: O, 1491

OB(O)c1cc2c(nc1Oc1cccc3c1NCC3)CCC2

- [O-]B(O)c1cc2c(nc1Oc1cccc3c1NCC3)CCC2: O, 1490
- OB(O)c1cc2c(nc1Oc1cccc3c1[N-]CC3)CCC2: N, 1509

OB(O)c1ccc(C#CC2CCCC2)nc1

- [O-]B(O)c1ccc(C#CC2CCCC2)nc1: O, 1452

OB(O)c1ccc(Cl)c(OC(c2ccnnn2)C(F)(F)F)c1

- [O-]B(O)c1ccc(Cl)c(OC(c2ccnnn2)C(F)(F)F)c1: O, 1432

OB(O)c1cccc(CCCC2CCCCCCC2)c1

- [O-]B(O)c1cccc(CCCC2CCCCCCC2)c1: O, 1461

OB(O)c1cccc2cncnc12

- [O-]B(O)c1cccc2cncnc12: O, 1495

OB(O)c1ccccc1C#Cn1ncnc1C(F)(F)F

- [O-]B(O)c1ccccc1C#Cn1ncnc1C(F)(F)F: O, 1454

OB(O)c1cccnn1

- [O-]B(O)c1cccnn1: O, 1437

OB(O)c1ccncc1

- [O-]B(O)c1ccncc1: O, 1442

OB(O)c1ccnnc1

- [O-]B(O)c1ccnnc1: O, 1420